Distorted molecules, calculated positions (bohr) and forces (hartree/bohr, ±0.00018). Atoms in the order of the SMILES, hydrogens last

O=C1OC[C@@H](c2ccc(C(F)(F)F)cc2)[C@H]1Br

Energy above the relaxed shape: 0.1150 hartree

25
positions, forces
O 2.687 -1.794 8.923 0.0100 0.0004 -0.0928
C 2.709 -1.696 6.520 0.0331 -0.0208 0.1098
O 4.772 -2.395 5.036 -0.0523 0.0233 0.0186
C 3.971 -1.755 2.388 0.0891 -0.0616 0.0205
C 2.020 0.126 2.639 -0.0454 0.0175 -0.0134
C 0.470 0.464 0.170 0.1149 -0.0568 0.0748
C 1.212 -0.729 -1.930 -0.0640 0.0035 -0.0884
C -0.397 -0.455 -4.160 0.1307 -0.0783 0.0081
C -2.275 1.066 -3.903 -0.1035 0.0385 -0.1458
C -3.987 1.708 -6.445 0.1335 -0.0813 0.0043
F -3.791 -0.531 -7.922 -0.0067 0.0290 0.0100
F -3.038 3.545 -7.830 0.0105 0.0103 -0.0058
F -6.210 2.124 -6.057 -0.1102 0.0201 0.0243
C -2.992 2.210 -1.888 -0.0363 0.0793 0.1171
C -1.471 1.861 0.309 -0.1369 0.0915 -0.0183
C 0.532 -0.769 5.064 0.0203 0.0068 -0.0443
Br -1.607 -3.622 4.370 -0.0054 -0.0015 -0.0008
H 5.913 -1.170 1.701 -0.0313 -0.0002 -0.0081
H 3.574 -3.721 1.690 -0.0087 0.0271 -0.0062
H 2.913 1.908 3.186 -0.0023 0.0012 -0.0016
H 2.627 -2.005 -2.093 0.0465 -0.0322 0.0019
H 0.166 -1.424 -5.986 -0.0118 0.0151 0.0282
H -4.626 3.652 -1.839 0.0279 -0.0302 -0.0012
H -2.070 2.875 1.976 0.0040 -0.0025 0.0044
H -0.497 0.698 6.006 -0.0057 0.0020 0.0049

CCCc1cccc(NC(C)=O)c1

Energy above the relaxed shape: 0.0522 hartree

28
positions, forces
C -0.028 -3.585 7.479 0.0111 -0.1018 -0.0523
C -0.350 -3.245 4.628 0.0063 -0.0146 -0.0292
C -1.790 -0.748 4.029 0.0592 -0.0096 -0.0141
C -2.146 -0.385 1.243 0.0431 0.0156 -0.0237
C -4.180 -1.324 0.007 -0.0201 0.0008 -0.0496
C -4.349 -1.021 -2.770 -0.0021 -0.0008 0.0652
C -2.512 0.231 -4.051 -0.0049 -0.0085 -0.0213
C -0.331 1.075 -2.839 0.0216 0.0179 -0.0193
N 1.538 2.374 -4.404 -0.0832 -0.0364 -0.0244
C 3.688 3.378 -3.660 0.0365 0.0103 0.0287
C 5.230 4.526 -5.701 -0.0400 0.0140 -0.0316
O 4.465 3.206 -1.480 -0.0002 0.0055 -0.0065
C -0.129 0.760 -0.315 0.0093 0.0048 0.0787
H 1.039 -2.122 8.000 0.0361 0.0575 0.0391
H -1.839 -3.828 8.304 -0.0116 0.0038 0.0159
H 1.173 -5.494 7.752 -0.0282 0.0438 0.0001
H 1.541 -3.151 3.594 -0.0215 -0.0016 0.0167
H -1.320 -4.967 3.801 0.0059 0.0221 0.0065
H -0.610 0.728 4.953 -0.0125 -0.0023 -0.0107
H -3.517 -0.863 4.890 -0.0466 0.0020 0.0247
H -5.761 -2.197 1.002 0.0052 0.0012 -0.0027
H -6.074 -1.615 -3.604 -0.0077 -0.0052 -0.0119
H -2.742 0.444 -6.078 0.0021 0.0029 0.0001
H 0.850 2.447 -6.264 0.0229 0.0061 0.0291
H 6.583 5.859 -5.114 0.0121 0.0142 0.0127
H 3.983 5.354 -7.221 0.0129 -0.0036 0.0169
H 6.133 3.013 -6.601 0.0199 -0.0230 -0.0139
H 1.538 1.570 0.787 -0.0256 -0.0152 -0.0230

CC(=O)N[C@@H](NC(C)(C)C)C(=O)O

Energy above the relaxed shape: 0.0226 hartree

29
positions, forces
C -6.476 -3.108 0.009 0.0020 0.0364 -0.0227
C -4.378 -1.148 0.123 0.0003 0.0170 0.0168
O -4.313 0.536 1.746 -0.0027 -0.0215 -0.0187
N -2.507 -1.376 -1.648 -0.0151 -0.0307 -0.0283
C -0.762 0.576 -2.125 0.0189 0.0424 0.0006
N 1.883 0.337 -1.313 0.0063 -0.0213 0.0026
C 2.590 0.636 1.450 0.0088 -0.0007 -0.0288
C 5.568 0.475 1.485 -0.0340 0.0181 -0.0587
C 1.487 -1.484 3.066 0.0193 0.0119 0.0218
C 1.706 3.253 2.247 -0.0100 -0.0489 0.0743
C -0.672 1.172 -5.043 -0.0176 -0.0219 0.0379
O -2.337 0.519 -6.421 -0.0091 -0.0015 -0.0118
O 1.331 2.387 -5.707 0.0303 0.0178 -0.0123
H -8.187 -2.120 -0.678 0.0080 -0.0074 0.0052
H -6.760 -3.769 1.840 -0.0086 -0.0103 0.0310
H -6.042 -4.647 -1.204 0.0038 -0.0119 -0.0120
H -2.952 -2.413 -3.278 0.0039 0.0140 0.0263
H -1.408 2.352 -1.194 -0.0023 -0.0124 -0.0069
H 2.506 -1.420 -1.884 -0.0019 0.0103 0.0039
H 6.204 0.767 3.322 0.0150 -0.0018 0.0317
H 6.085 -1.354 0.637 0.0051 0.0066 0.0089
H 6.331 2.057 0.225 -0.0088 -0.0227 0.0170
H 2.337 -1.216 4.991 -0.0102 -0.0057 -0.0127
H -0.549 -1.336 3.242 -0.0008 -0.0026 -0.0015
H 2.106 -3.341 2.395 -0.0043 0.0031 -0.0009
H 2.348 4.652 1.103 0.0163 0.0408 -0.0374
H 2.538 3.557 4.188 -0.0075 0.0011 -0.0180
H -0.338 3.280 2.567 0.0030 0.0031 -0.0066
H 2.505 2.329 -4.256 -0.0081 -0.0013 -0.0010

C#CC/N=C\C=C

Energy above the relaxed shape: 0.0280 hartree

14
positions, forces
C -3.853 2.904 -2.136 0.0300 -0.0685 -0.0038
C -2.944 0.761 -2.228 -0.0350 0.0906 -0.0054
C -1.832 -1.638 -2.184 -0.0187 -0.0468 -0.0363
N 0.867 -1.637 -2.515 0.0138 0.0038 0.0105
C 2.154 -0.912 -0.584 -0.0087 -0.0192 -0.0160
C 1.345 -0.168 1.854 -0.0323 0.0323 0.0690
C 3.063 0.506 3.743 -0.1023 -0.0041 -0.0325
H -4.492 4.721 -2.418 -0.0110 0.0249 -0.0001
H -2.734 -2.881 -3.701 0.0148 0.0183 0.0138
H -2.556 -2.468 -0.513 0.0046 -0.0170 0.0260
H 4.139 -1.011 -0.698 0.0259 0.0002 -0.0111
H -0.807 0.105 2.294 0.0455 -0.0070 -0.0101
H 4.910 0.404 3.308 0.0643 -0.0017 -0.0054
H 2.291 1.371 5.432 0.0093 -0.0059 0.0015

Nc1ccc(C#CCC(=O)O)cc1

Energy above the relaxed shape: 0.4213 hartree

22
positions, forces
N 2.360 2.306 -8.239 -0.1011 -0.0621 -0.0447
C 1.606 1.518 -5.709 0.3033 0.1723 -0.0890
C 3.369 2.370 -3.714 0.0139 0.0092 -0.0565
C 2.903 1.830 -1.301 0.0574 0.0338 -0.0109
C 0.619 0.639 -0.911 -0.0220 -0.0223 0.1054
C 0.015 -0.097 1.546 -0.0443 -0.0392 0.2646
C -0.463 -0.505 4.181 0.0418 0.0378 -0.2157
C -1.263 -1.125 6.733 0.0666 0.0852 0.0281
C -3.585 -2.359 6.956 -0.1648 -0.1384 -0.1047
O -5.364 -3.464 5.119 0.1086 0.0846 0.0824
O -4.104 -3.288 9.144 0.5172 0.2909 -0.0098
C -1.195 0.007 -2.505 0.0120 -0.0142 -0.1308
C -0.199 0.411 -5.057 -0.3359 -0.1509 0.0235
H 4.089 2.579 -8.830 0.0312 -0.0019 0.0090
H 1.337 1.057 -9.831 0.0394 0.0498 0.0660
H 5.113 3.398 -4.255 -0.0144 -0.0083 0.0015
H 4.552 2.543 -0.071 -0.0449 -0.0227 -0.0003
H 0.369 -2.036 7.840 -0.0299 0.0046 -0.0144
H -1.492 0.933 8.024 0.0040 -0.0530 -0.0356
H -5.292 -3.949 9.314 -0.5022 -0.2769 0.0512
H -2.901 -1.153 -2.919 0.0115 0.0120 0.0459
H -1.891 -0.102 -6.629 0.0524 0.0100 0.0345

C=CO[C@@H](/C=C\c1ccc(F)cc1)SC

Energy above the relaxed shape: 0.0530 hartree

28
positions, forces
C 1.448 -3.937 -2.987 0.0002 -0.0002 -0.0007
C 1.952 -5.362 -0.972 0.0000 -0.0002 0.0007
O 1.511 -4.841 1.509 0.0000 0.0000 -0.0006
C 0.472 -2.413 2.042 0.0002 -0.0002 -0.0001
C -2.320 -2.430 1.605 -0.0006 -0.0004 -0.0001
C -3.658 -0.665 0.384 0.0010 -0.0005 0.0023
C -2.696 1.705 -0.697 -0.0042 -0.0147 0.0104
C -0.878 3.187 0.521 0.0006 -0.0008 0.0015
C 0.012 5.403 -0.573 0.0122 0.0081 0.0100
C -0.941 6.124 -2.896 0.0704 0.0354 0.0684
F -0.084 8.258 -3.965 -0.0097 -0.0084 -0.0055
C -2.628 4.606 -3.786 -0.0781 0.0800 -0.2096
C -3.650 2.535 -3.020 -0.0197 -0.0831 0.0633
S 1.095 -1.695 5.307 -0.0001 0.0001 0.0003
C 4.496 -1.635 5.167 -0.0001 0.0000 0.0001
H 0.530 -2.120 -2.905 -0.0001 0.0001 0.0001
H 1.977 -4.661 -4.819 -0.0001 0.0001 0.0004
H 2.831 -7.198 -1.141 0.0000 0.0001 0.0000
H 1.429 -1.011 0.869 0.0001 0.0001 -0.0001
H -3.264 -4.112 2.290 0.0001 -0.0001 -0.0001
H -5.652 -1.035 0.085 0.0003 0.0002 0.0000
H -0.203 2.637 2.372 -0.0002 0.0001 -0.0005
H 1.404 6.571 0.358 0.0006 -0.0011 0.0023
H -3.478 5.379 -5.948 0.0252 -0.0205 0.0613
H -5.085 1.429 -3.967 0.0021 0.0060 -0.0037
H 5.147 -0.158 3.893 0.0000 0.0002 -0.0001
H 5.165 -1.231 7.067 0.0000 0.0001 0.0001
H 5.211 -3.460 4.562 0.0001 -0.0003 0.0000